Geometry of CS(=O)(=O)[C@]1(NC(=O)N[C@H]2CCCCSCC2)C[C@@H]2CCCC[C@H]21, C17H30N2O3S2, calculated (gas phase, Å, at the energy minimum):

Rotational constants (GHz): 0.299, 0.145, 0.122

54
CS(=O)(=O)[C@]1(NC(=O)N[C@H]2CCCCSCC2)C[C@@H]2CCCC[C@H]21 C17H30N2O3S2
H -1.076 -3.343 -2.835
C -1.023 1.755 1.394
C 0.622 2.230 4.554
O -1.461 -2.090 1.069
C 0.295 -1.644 -3.104
H -3.768 -2.952 -1.433
N -0.972 0.670 0.413
H -1.908 -1.954 -3.597
C -0.772 2.114 3.939
H -1.124 3.103 3.631
H 3.065 -2.150 -1.358
H -1.446 1.802 4.739
H -1.790 0.503 2.919
C -0.897 1.117 2.779
C -0.040 2.873 1.055
H 2.560 -0.338 -3.759
H -0.907 -0.267 0.788
S 2.279 1.773 2.311
H 1.264 0.319 -1.432
H 3.615 -0.500 -1.558
C -1.613 0.814 -0.770
C 2.688 -1.331 -3.318
H 0.166 -0.605 -3.423
S -1.776 -2.682 -0.209
H 1.454 3.798 3.290
H -2.013 2.215 1.326
H 3.629 -1.724 -3.704
H 1.670 -3.250 -3.467
H -3.934 -3.300 0.309
H -2.239 -0.102 -2.412
H 1.553 1.786 0.098
H 1.975 3.416 0.600
C -3.526 -2.613 -0.429
H 1.628 -0.683 -0.024
H -0.370 3.304 0.108
H 2.616 2.971 4.305
C -1.108 -2.259 -2.923
C 0.440 -1.650 -1.584
H -3.873 -1.600 -0.255
C -1.118 -1.604 -1.508
C 2.797 -1.182 -1.791
O -1.337 -4.024 -0.470
C 1.516 -2.214 -3.782
H 0.709 -2.668 -1.284
O -2.060 1.873 -1.184
H 0.548 2.851 5.452
C 1.429 2.519 0.894
N -1.786 -0.336 -1.545
H 1.443 -2.204 -4.871
H -0.047 0.435 2.790
C 1.505 -0.696 -1.107
H 0.940 1.239 4.888
H -0.152 3.663 1.800
C 1.730 2.821 3.688